**Calculated geometry (gas phase, Å, at the energy minimum)**

**CC(=O)C/C=C/C=N\C=O, C7H9NO2**

Rotational constants (GHz): 3.760, 0.457, 0.425

19
CC(=O)C/C=C/C=N\C=O
C -0.727 3.490 -0.410
C -0.930 2.182 0.306
O -1.217 2.122 1.480
C -0.766 0.929 -0.541
C -0.680 -0.317 0.271
C 0.254 -1.259 0.099
C 0.258 -2.455 0.932
N 1.098 -3.417 0.890
C 2.117 -3.458 -0.059
O 1.952 -3.600 -1.247
H -1.065 4.311 0.213
H -1.255 3.493 -1.363
H 0.335 3.613 -0.629
H -1.643 0.893 -1.196
H 0.098 1.040 -1.198
H -1.427 -0.442 1.046
H 1.015 -1.162 -0.666
H -0.533 -2.525 1.674
H 3.117 -3.438 0.398

**CC(=O)C/C=C\C=N\C=O, C7H9NO2**

Rotational constants (GHz): 2.950, 0.491, 0.435

19
CC(=O)C/C=C\C=N\C=O
C 2.043 -1.427 2.233
C 2.126 -0.603 0.977
O 3.107 -0.592 0.271
C 0.896 0.236 0.659
C 0.923 0.804 -0.722
C -0.127 0.971 -1.541
C -1.493 0.615 -1.212
N -2.446 0.813 -2.046
C -3.715 0.362 -1.642
O -3.930 -0.699 -1.108
H 1.693 -0.818 3.066
H 3.013 -1.856 2.461
H 1.315 -2.226 2.090
H 0.005 -0.355 0.864
H 0.892 1.048 1.397
H 1.904 1.094 -1.076
H 0.019 1.395 -2.525
H -1.707 0.178 -0.235
H -4.518 1.059 -1.909

**C#C[C@@H]1C[C@@H](/C=C\C=C)CN[C@@H]1CC(C)C, C15H23N**

Rotational constants (GHz): 1.105, 0.234, 0.214

39
C#C[C@@H]1C[C@@H](/C=C\C=C)CN[C@@H]1CC(C)C
C -1.353 1.147 2.661
C -1.399 0.615 1.580
C -1.473 -0.069 0.286
C -1.035 -1.534 0.423
C 0.468 -1.641 0.689
C 0.895 -3.073 0.734
C 1.372 -3.740 1.797
C 1.575 -3.201 3.132
C 2.065 -3.931 4.141
C 1.218 -0.889 -0.409
N 0.776 0.498 -0.448
C -0.630 0.626 -0.797
C -1.017 2.086 -0.965
C -0.261 2.851 -2.051
C -0.759 4.290 -2.099
C -0.394 2.197 -3.422
H -1.307 1.625 3.608
H -2.515 -0.044 -0.044
H -1.595 -2.022 1.221
H -1.270 -2.053 -0.512
H 0.685 -1.141 1.633
H 0.791 -3.620 -0.199
H 1.634 -4.785 1.669
H 1.313 -2.166 3.312
H 2.336 -4.969 3.998
H 2.206 -3.510 5.126
H 2.289 -0.911 -0.209
H 1.044 -1.409 -1.367
H 1.341 1.019 -1.103
H -0.857 0.082 -1.730
H -0.875 2.589 -0.007
H -2.088 2.129 -1.195
H 0.800 2.883 -1.783
H -0.209 4.874 -2.837
H -1.816 4.317 -2.371
H -0.651 4.777 -1.130
H 0.113 2.790 -4.183
H -1.447 2.120 -3.704
H 0.031 1.194 -3.444

**C#C[C@@H]1C[C@H](/C=C/C=C)CN[C@H]1CC(C)C, C15H23N**

Rotational constants (GHz): 1.027, 0.208, 0.184

39
C#C[C@@H]1C[C@H](/C=C/C=C)CN[C@H]1CC(C)C
C 2.080 2.223 2.550
C 1.698 1.434 1.722
C 1.193 0.513 0.705
C 1.011 1.247 -0.629
C 0.437 0.323 -1.702
C 0.193 1.063 -2.976
C 0.754 0.762 -4.155
C 0.498 1.496 -5.382
C 1.066 1.199 -6.557
C -0.857 -0.305 -1.173
N -0.706 -0.985 0.104
C -0.131 -0.150 1.149
C 0.060 -0.972 2.415
C -1.198 -1.653 2.949
C -2.294 -0.645 3.270
C -0.848 -2.473 4.185
H 2.425 2.912 3.281
H 1.928 -0.288 0.567
H 1.963 1.667 -0.954
H 0.327 2.088 -0.474
H 1.153 -0.483 -1.895
H -0.497 1.903 -2.923
H 1.445 -0.073 -4.217
H -0.194 2.329 -5.317
H 1.760 0.373 -6.646
H 0.853 1.770 -7.448
H -1.605 0.485 -1.045
H -1.257 -1.012 -1.900
H -0.136 -1.816 -0.013
H -0.843 0.660 1.340
H 0.473 -0.323 3.191
H 0.821 -1.736 2.214
H -1.575 -2.327 2.176
H -2.636 -0.124 2.377
H -1.933 0.099 3.984
H -3.156 -1.144 3.714
H -0.072 -3.208 3.967
H -0.480 -1.824 4.983
H -1.721 -3.005 4.563

**CCC/C=C\OS(C)(=O)=O, C6H12O3S**

Rotational constants (GHz): 2.202, 0.624, 0.570

22
CCC/C=C\OS(C)(=O)=O
C 2.090 -0.749 0.107
C 2.374 0.709 -0.222
C 1.110 1.487 -0.594
C 0.161 1.609 0.555
C -1.092 1.173 0.590
O -1.659 0.574 -0.538
S -2.726 -0.586 -0.301
C -1.682 -1.955 0.058
O -3.338 -0.780 -1.564
O -3.492 -0.280 0.858
H 3.007 -1.288 0.342
H 1.616 -1.249 -0.740
H 1.422 -0.834 0.964
H 3.078 0.767 -1.054
H 2.858 1.192 0.630
H 0.611 1.003 -1.434
H 1.391 2.490 -0.923
H 0.511 2.104 1.453
H -1.767 1.279 1.426
H -1.085 -1.719 0.934
H -1.054 -2.146 -0.807
H -2.334 -2.801 0.258

**O=C(O)[C@@H](S)Cc1ccncc1, C8H9NO2S**

Rotational constants (GHz): 1.581, 0.485, 0.436

21
O=C(O)[C@@H](S)Cc1ccncc1
O -0.173 1.882 1.774
C -0.681 1.880 0.682
O -1.995 2.057 0.477
C 0.080 1.698 -0.609
S 0.790 3.309 -1.067
C 1.138 0.604 -0.481
C 0.512 -0.738 -0.215
C -0.009 -1.506 -1.254
C -0.612 -2.722 -0.963
N -0.729 -3.217 0.273
C -0.228 -2.476 1.263
C 0.391 -1.245 1.075
H -2.394 2.202 1.345
H -0.625 1.467 -1.406
H 1.531 3.431 0.042
H 1.710 0.579 -1.408
H 1.815 0.871 0.330
H 0.059 -1.169 -2.280
H -1.019 -3.333 -1.759
H -0.327 -2.886 2.260
H 0.767 -0.687 1.921